Isomers of C7H11N3, computed (isolated molecules, 298.15 K, ±1.9 kJ/mol)

isomer: ΔH relative to the lowest isomer listed (kJ/mol)
CCc1cncc(NC)n1: 0
CNc1ccncc1CN: 2
CC(C)[C@@](N)(C#N)CC#N: 26
NCc1c[nH]c(C2CC2)n1: 65
Cc1ccc(N(C)C)nn1: 105
C=Cc1cc(N(C)C)[nH]n1: 127